Computed electron affinities of radicals (gas phase, 298.15 K, ±2 kJ/mol)

radical: anion; electron affinity (kJ/mol)
[NH]C(=O)C1CCC([N+](=O)[O-])CC1: [NH-]C(=O)C1CCC([N+](=O)[O-])CC1; 314.8
NC(=O)[C]1CCC([N+](=O)[O-])CC1: NC(=O)[C-]1CCC([N+](=O)[O-])CC1; 177.0